Calculated proton affinities (gas phase, 298.15 K, machine-learned potential, ±1.9 kJ/mol)

CC(CCF)C(N)=O

ion formed: atom, proton affinity (kJ/mol)
CC(CCF)C(N)=[OH+]: O, 901

SN1CCCCC1

S[NH+]1CCCCC1: N, 910
[SH2+]N1CCCCC1: S, 810

COCOC(=O)CBr

COCOC(=[OH+])CBr: O, 829
C[OH+]COC(=O)CBr: O, 803

CSc1cccc(O)c1

C[SH+]c1cccc(O)c1: S, 843
CSc1cccc([OH2+])c1: O, 750

C#CC=CCC#N

C#CC=CCC#[NH+]: N, 798

NC(=O)C1CC(Cl)C1

NC(=[OH+])C1CC(Cl)C1: O, 867

COS(=O)(=O)OCS

COS(=O)(=[OH+])OCS: O, 773
COS(=O)(=O)OC[SH2+]: S, 770
C[OH+]S(=O)(=O)OCS: O, 736
COS(=O)(=O)[OH+]CS: O, 725